Bond lengths and angles (computed, gas phase, atoms numbered as in the SMILES, hydrogens last):

COc1ccc([C@H](CC(N)=O)N=O)cc1:

| bond | length (Å) |
| --- | --- |
| C1-O2 | 1.415 |
| O2-C3 | 1.357 |
| C3:C4 | 1.391 |
| C4:C5 | 1.394 |
| C5:C6 | 1.387 |
| C6-C7 | 1.504 |
| C7-C8 | 1.516 |
| C8-C9 | 1.517 |
| C9-N10 | 1.361 |
| C9=O11 | 1.216 |
| C7-N12 | 1.508 |
| N12=O13 | 1.206 |
| C6:C14 | 1.399 |
| C14:C15 | 1.382 |
| C15:C3 | 1.397 |

| angle | value (degrees) |
| --- | --- |
| C1-O2-C3 | 116.9 |
| O2-C3-C4 | 124.5 |
| O2-C3-C15 | 115.7 |
| C4-C3-C15 | 119.8 |
| C3-C4-C5 | 119.4 |
| C4-C5-C6 | 121.4 |
| C5-C6-C7 | 121.1 |
| C5-C6-C14 | 118.4 |
| C7-C6-C14 | 120.5 |
| C6-C7-C8 | 114.1 |
| C6-C7-N12 | 106.6 |
| C8-C7-N12 | 112.9 |
| C7-C8-C9 | 111.3 |
| C8-C9-N10 | 115.6 |

COc1ccc([C@H](CF)N=O)cc1:

| bond | length (Å) |
| --- | --- |
| C1-O2 | 1.415 |
| O2-C3 | 1.356 |
| C3:C4 | 1.396 |
| C4:C5 | 1.383 |
| C5:C6 | 1.397 |
| C6-C7 | 1.503 |
| C7-C8 | 1.513 |
| C8-F9 | 1.384 |
| C7-N10 | 1.502 |
| N10=O11 | 1.203 |
| C6:C12 | 1.391 |
| C12:C13 | 1.393 |
| C13:C3 | 1.392 |

| angle | value (degrees) |
| --- | --- |
| C1-O2-C3 | 117.0 |
| O2-C3-C4 | 115.7 |
| O2-C3-C13 | 124.5 |
| C4-C3-C13 | 119.8 |
| C3-C4-C5 | 120.0 |
| C4-C5-C6 | 120.9 |
| C5-C6-C7 | 120.3 |
| C5-C6-C12 | 118.6 |
| C7-C6-C12 | 121.1 |
| C6-C7-C8 | 111.2 |
| C6-C7-N10 | 107.9 |
| C8-C7-N10 | 107.1 |
| C7-C8-F9 | 109.7 |
| C7-N10-O11 | 113.3 |

COc1ccc([C@H](COC(F)(F)F)N=O)cc1:

| bond | length (Å) |
| --- | --- |
| C1-O2 | 1.416 |
| O2-C3 | 1.355 |
| C3:C4 | 1.397 |
| C4:C5 | 1.383 |
| C5:C6 | 1.397 |
| C6-C7 | 1.503 |
| C7-C8 | 1.510 |
| C8-O9 | 1.436 |
| O9-C10 | 1.339 |
| C10-F11 | 1.339 |
| C10-F12 | 1.337 |
| C10-F13 | 1.318 |
| C7-N14 | 1.507 |
| N14=O15 | 1.202 |
| C6:C16 | 1.391 |
| C16:C17 | 1.393 |
| C17:C3 | 1.392 |

| angle | value (degrees) |
| --- | --- |
| C1-O2-C3 | 117.1 |
| O2-C3-C4 | 115.7 |
| O2-C3-C17 | 124.5 |
| C4-C3-C17 | 119.8 |
| C3-C4-C5 | 120.0 |
| C4-C5-C6 | 120.9 |
| C5-C6-C7 | 120.3 |
| C5-C6-C16 | 118.6 |
| C7-C6-C16 | 121.1 |
| C6-C7-C8 | 111.7 |
| C6-C7-N14 | 107.3 |
| C8-C7-N14 | 107.2 |
| C7-C8-O9 | 106.7 |
| C8-O9-C10 | 114.9 |

COc1ccc([C@H](CP(C)C)N=O)cc1:

| bond | length (Å) |
| --- | --- |
| C1-O2 | 1.415 |
| O2-C3 | 1.358 |
| C3:C4 | 1.391 |
| C4:C5 | 1.396 |
| C5:C6 | 1.387 |
| C6-C7 | 1.501 |
| C7-C8 | 1.528 |
| C8-P9 | 1.853 |
| P9-C10 | 1.837 |
| P9-C11 | 1.838 |
| C7-N12 | 1.501 |
| N12=O13 | 1.206 |
| C6:C14 | 1.400 |
| C14:C15 | 1.382 |
| C15:C3 | 1.398 |

| angle | value (degrees) |
| --- | --- |
| C1-O2-C3 | 116.9 |
| O2-C3-C4 | 124.5 |
| O2-C3-C15 | 115.7 |
| C4-C3-C15 | 119.8 |
| C3-C4-C5 | 119.4 |
| C4-C5-C6 | 121.4 |
| C5-C6-C7 | 120.3 |
| C5-C6-C14 | 118.6 |
| C7-C6-C14 | 121.1 |
| C6-C7-C8 | 113.5 |
| C6-C7-N12 | 108.2 |
| C8-C7-N12 | 106.0 |
| C7-C8-P9 | 112.9 |
| C8-P9-C10 | 101.5 |

COc1ccc(C[C@H](CC#N)N=O)cc1:

| bond | length (Å) |
| --- | --- |
| C1-O2 | 1.415 |
| O2-C3 | 1.358 |
| C3:C4 | 1.398 |
| C4:C5 | 1.382 |
| C5:C6 | 1.400 |
| C6-C7 | 1.504 |
| C7-C8 | 1.533 |
| C8-C9 | 1.526 |
| C9-C10 | 1.463 |
| C10#N11 | 1.156 |
| C8-N12 | 1.492 |
| N12=O13 | 1.206 |
| C6:C14 | 1.389 |
| C14:C15 | 1.396 |
| C15:C3 | 1.391 |

| angle | value (degrees) |
| --- | --- |
| C1-O2-C3 | 116.9 |
| O2-C3-C4 | 115.7 |
| O2-C3-C15 | 124.6 |
| C4-C3-C15 | 119.7 |
| C3-C4-C5 | 120.0 |
| C4-C5-C6 | 121.2 |
| C5-C6-C7 | 120.5 |
| C5-C6-C14 | 118.2 |
| C7-C6-C14 | 121.3 |
| C6-C7-C8 | 111.7 |
| C7-C8-C9 | 113.7 |
| C7-C8-N12 | 106.8 |
| C9-C8-N12 | 108.2 |
| C8-C9-C10 | 112.8 |

COc1ccc(C[C@H](N=O)C(C)C)cc1:

| bond | length (Å) |
| --- | --- |
| C1-O2 | 1.414 |
| O2-C3 | 1.359 |
| C3:C4 | 1.397 |
| C4:C5 | 1.382 |
| C5:C6 | 1.400 |
| C6-C7 | 1.504 |
| C7-C8 | 1.536 |
| C8-N9 | 1.486 |
| N9=O10 | 1.209 |
| C8-C11 | 1.530 |
| C11-C12 | 1.526 |
| C11-C13 | 1.526 |
| C6:C14 | 1.388 |
| C14:C15 | 1.396 |
| C15:C3 | 1.390 |

| angle | value (degrees) |
| --- | --- |
| C1-O2-C3 | 116.8 |
| O2-C3-C4 | 115.8 |
| O2-C3-C15 | 124.6 |
| C4-C3-C15 | 119.6 |
| C3-C4-C5 | 120.0 |
| C4-C5-C6 | 121.3 |
| C5-C6-C7 | 120.3 |
| C5-C6-C14 | 117.9 |
| C7-C6-C14 | 121.8 |
| C6-C7-C8 | 111.8 |
| C7-C8-N9 | 105.8 |
| C7-C8-C11 | 114.8 |
| N9-C8-C11 | 109.1 |
| C8-N9-O10 | 113.4 |